## Calculated vibrations (isolated molecules, harmonic)

### C=C[C@H](C[C@@H](C=C)P(C)C)c1ccco1, C13H19OP

Frequencies (harmonic, cm-1): 21, 40, 47, 62, 69, 74, 86, 156, 164, 186, 202, 210, 240, 243, 273, 302, 310, 336, 351, 416, 462, 491, 610, 623, 637, 683, 691, 727, 745, 772, 816, 828, 842, 847, 876, 879, 898, 905, 924, 931, 944, 964, 966, 980, 1023, 1025, 1030, 1053, 1088, 1099, 1115, 1155, 1171, 1210, 1232, 1250, 1256, 1289, 1313, 1316, 1321, 1328, 1328, 1354, 1374, 1419, 1458, 1464, 1466, 1468, 1475, 1483, 1492, 1549, 1633, 1683, 1695, 3020, 3023, 3024, 3031, 3041, 3091, 3110, 3111, 3130, 3130, 3134, 3137, 3141, 3145, 3232, 3234, 3258, 3269, 3290
Zero-point energy: 180.1 kcal/mol
Entropy at 298.15 K (vibrations below 60 cm^-1 counted as 60): 563.5 J/(mol K)
Rotational constants (GHz): 0.874, 0.281, 0.261

### C=C[C@@H](C[C@@H](C=C)P(C)C)c1ccco1, C13H19OP

Frequencies (harmonic, cm-1): 19, 39, 40, 64, 71, 86, 100, 157, 162, 194, 202, 213, 240, 268, 281, 292, 318, 332, 375, 414, 469, 502, 600, 610, 625, 674, 691, 730, 741, 745, 807, 822, 826, 854, 876, 888, 899, 910, 926, 945, 946, 964, 972, 979, 1024, 1028, 1030, 1057, 1093, 1107, 1126, 1150, 1170, 1211, 1236, 1256, 1263, 1275, 1312, 1317, 1324, 1328, 1329, 1348, 1378, 1419, 1458, 1465, 1466, 1471, 1479, 1482, 1497, 1550, 1634, 1679, 1695, 3021, 3025, 3029, 3034, 3039, 3074, 3115, 3118, 3121, 3122, 3134, 3135, 3144, 3145, 3233, 3235, 3258, 3270, 3292
Zero-point energy: 180.2 kcal/mol
Entropy at 298.15 K (vibrations below 60 cm^-1 counted as 60): 558.7 J/(mol K)
Rotational constants (GHz): 0.879, 0.290, 0.269